Geometry, calculated (gas phase, Å, at the energy minimum)

**CP(C)CN(c1cccnc1)[C@@](C)(Br)[C@H]1CC[C@@H]([N+](=O)[O-])C1, C15H23BrN3O2P**

45
CP(C)CN(c1cccnc1)[C@@](C)(Br)[C@H]1CC[C@@H]([N+](=O)[O-])C1 C15H23BrN3O2P
H 0.8156 4.2204 0.9835
C -2.1684 -4.0479 1.6769
H -1.9650 -0.8338 -3.9900
C -1.1936 -4.3357 0.7281
H 3.3637 1.3909 -0.5919
H 1.0654 -1.7143 2.1181
C -0.5336 -3.2856 0.1061
H 0.5277 -0.7306 -2.0813
H -2.1540 -0.7991 1.7096
H 3.1862 0.9613 1.0938
C 0.3824 2.0760 0.6496
H -3.3272 -0.8610 -1.7921
C 1.0732 -0.6505 1.9015
Br 2.5384 -1.5674 -0.4029
C 1.1404 3.3709 0.3856
H -3.1022 0.2308 -0.4115
H -0.9570 -5.3616 0.4863
C -0.8784 -1.9864 0.4662
H 0.2365 -0.1828 2.4206
H -0.6179 2.0819 0.2230
H 1.1314 1.1019 -1.0899
N -2.5120 -2.8066 2.0281
C -1.6310 0.2008 -3.8909
H -2.3563 0.8518 -4.3774
H 0.2396 -3.4598 -0.6292
N -0.2651 -0.8388 -0.1299
O 2.5781 2.3595 2.9100
C -3.0922 0.1640 -1.4986
H -0.9508 -1.6643 -1.9167
C 2.7260 1.5136 0.2795
C -1.8715 -1.8056 1.4241
H -0.6784 0.3187 -4.4062
P -1.4570 0.7026 -2.1334
C 0.9539 -0.3972 0.4135
H 3.3097 3.6468 0.1428
C 1.2901 1.0275 -0.0135
H 1.0485 3.6439 -0.6670
N 2.8757 3.2353 2.1094
C 2.6041 2.9954 0.6463
C -0.4463 -0.7546 -1.5849
H 1.9950 -0.2216 2.2810
H 0.3104 1.9001 1.7223
O 3.3300 4.3283 2.4083
H -3.8638 0.8302 -1.8827
H -2.7002 -4.8474 2.1757

Rotational constants (GHz): 0.273, 0.151, 0.134

**CP(C)CN(c1cccnc1)[C@@](C)(Br)[C@H]1CC[C@H]([N+](=O)[O-])C1, C15H23BrN3O2P**

45
CP(C)CN(c1cccnc1)[C@@](C)(Br)[C@H]1CC[C@H]([N+](=O)[O-])C1 C15H23BrN3O2P
N 3.9372 -0.4984 2.2551
H 1.1888 -1.6517 -0.8958
H 0.1056 -2.6060 0.6897
H -4.1646 3.1095 -2.2023
C 0.3685 1.0771 -0.4508
H -0.7168 0.2524 1.6809
C 0.7300 1.5718 -1.8375
H -3.8407 -0.8727 2.5038
O 5.0727 -0.5043 2.7015
C -3.5571 2.2171 -2.2453
H 3.8565 -2.0010 -0.5052
Br 0.2555 2.8536 0.6802
O 2.9237 -0.6968 2.9111
C -2.6231 1.9406 -1.2575
H 2.6945 1.5617 1.4572
H -1.5226 -0.9711 -2.5563
H 4.7645 -0.0083 0.4376
C 2.7763 0.9265 0.5803
H -2.4679 2.6114 -0.4236
C 1.4632 0.2391 0.2064
C -2.0927 -0.0545 -2.4660
C -1.4532 0.0888 0.8957
H 3.1383 1.5420 -0.2441
H -4.4172 1.5176 -4.0885
H 2.7728 -2.1485 0.8778
C -3.6985 1.3251 -3.3027
H -2.2894 -1.0349 3.3552
N -2.9864 0.2025 -3.4222
H -0.1132 -2.0416 2.3609
P -2.1157 -1.6414 0.9725
H 2.3056 -0.5109 -1.6397
C 3.1350 -1.4673 0.1085
C 1.9549 -0.9085 -0.6860
H 1.0658 -0.2007 1.1202
H -2.2803 0.7752 1.1037
H 0.0398 2.3403 -2.1709
C -0.6004 -2.5307 1.5150
C -2.9436 -1.4822 2.6048
C 3.7637 -0.2325 0.7878
H 0.6960 0.7443 -2.5463
H 1.7316 1.9935 -1.8275
N -0.8716 0.4074 -0.4139
H -0.8758 -3.5446 1.8044
C -1.8633 0.7810 -1.3777
H -3.2466 -2.4699 2.9498

Rotational constants (GHz): 0.303, 0.150, 0.130

**CP(C)CN(c1ncno1)c1onnc1CO, C8H12N5O3P**

29
CP(C)CN(c1ncno1)c1onnc1CO C8H12N5O3P
O -0.9167 -2.2019 -0.2844
C 0.7531 0.1484 -1.3235
H -4.2659 0.4855 -1.0102
H 0.0982 -0.3216 3.5254
N 2.4334 -0.3468 -2.6727
P 1.4316 1.0669 2.0823
C 0.8717 1.8274 0.4843
H 1.7199 -1.0628 0.8645
C -3.3083 0.8309 -0.6593
H -1.6426 -1.5720 -0.2473
O 1.8925 0.6549 -1.8069
C 0.5646 -1.0984 -1.8405
N 0.0864 0.9733 -0.4309
H 0.0211 -3.1194 -1.8346
H 0.2701 2.7024 0.7150
H -1.2904 -2.0368 -2.3127
H 3.2044 -0.0763 0.8673
C -0.1162 0.2429 2.6186
C -0.4572 -2.1661 -1.6214
N -3.2299 1.7892 0.2121
H -0.4931 -0.4523 1.8662
N 1.6432 -1.3190 -2.6675
H 2.7213 -0.9521 2.3167
O -1.8283 1.9271 0.3939
H 1.7504 2.1699 -0.0565
C -1.2645 1.0211 -0.4062
N -2.1179 0.2975 -1.0836
H -0.8777 0.9845 2.8542
C 2.3465 -0.3965 1.4577

Rotational constants (GHz): 0.514, 0.438, 0.316